Geometry of C[C@H]1CCCON[C@H]1C(F)(F)F, C7H12F3NO, calculated (gas phase, Å, at the energy minimum)

24
C7H12F3NO
C 1.14 -0.36 -0.71
H 1.13 2.07 -1.99
H -0.08 -1.89 -1.60
F 0.62 1.14 1.96
H 1.52 -2.44 -1.16
C 0.17 -2.39 0.48
F -1.43 0.97 2.60
H 1.20 2.37 -0.26
O -0.47 -1.42 1.29
H 1.83 -0.15 -1.53
N -1.49 -0.76 0.53
H -0.52 -3.23 0.29
H -0.57 0.37 -1.73
C 0.55 2.06 -1.07
H 1.69 -0.21 0.21
C -1.05 0.60 0.29
F -0.80 2.66 1.43
C -0.65 1.33 1.58
H 0.99 -2.74 1.10
H -2.27 -0.74 1.18
H -0.25 2.79 -1.16
C -0.00 0.65 -0.84
C 0.69 -1.82 -0.83
H -1.94 1.14 -0.05

Rotational constants (GHz): 1.378, 0.864, 0.652